# Conformers of C=CO[C@H](/C=C\CC(=O)O)[C@@H]1CO1, calculated (gas phase, atoms numbered as in the SMILES, hydrogens last, from a machine-learned potential, ±0.4 kJ/mol)

conformer,shape,ΔE (kJ/mol)
1,C1-C2-O3-C4 0°; C2-O3-C4-C5 -74°; O3-C4-C5-C6 159°; C5-C6-C7-C8 -109°; C6-C7-C8-O9 -97°,0.0
2,C1-C2-O3-C4 6°; C2-O3-C4-C5 -80°; O3-C4-C5-C6 -16°; C5-C6-C7-C8 -58°; C6-C7-C8-O9 -22°,2.7
3,C1-C2-O3-C4 176°; C2-O3-C4-C5 -69°; O3-C4-C5-C6 146°; C5-C6-C7-C8 -79°; C6-C7-C8-O9 25°,3.7
4,C1-C2-O3-C4 8°; C2-O3-C4-C5 -76°; O3-C4-C5-C6 -13°; C5-C6-C7-C8 115°; C6-C7-C8-O9 13°,6.5
5,C1-C2-O3-C4 6°; C2-O3-C4-C5 -76°; O3-C4-C5-C6 -47°; C5-C6-C7-C8 -104°; C6-C7-C8-O9 11°,8.5